## Bond dissociation enthalpy by substituent (calculated, gas phase, 298.15 K, from a machine-learned potential, ±2 kJ/mol)

| substituent | molecule | product | bond dissociation enthalpy (kJ/mol) |
| --- | --- | --- | --- |
| 4-fluorophenyl | CSCCC(Br)c1ccc(F)cc1 | [CH2]CSC + Fc1ccc([CH]Br)cc1 | 328.8 |
| 2-thienyl | CSCCC(Br)c1cccs1 | [CH2]CSC + Br[CH]c1cccs1 | 318.7 |
| H | CSCCCBr | [CH2]CSC + [CH2]Br | 373.9 |
| methyl | CSCCC(C)Br | [CH2]CSC + C[CH]Br | 371.3 |
| benzyl | CSCCC(Br)Cc1ccccc1 | [CH2]CSC + Br[CH]Cc1ccccc1 | 372.7 |
| 4-nitrophenyl | CSCCC(Br)c1ccc([N+](=O)[O-])cc1 | [CH2]CSC + O=[N+]([O-])c1ccc([CH]Br)cc1 | 324.9 |

| substituent | molecule | product | bond dissociation enthalpy (kJ/mol) |
| --- | --- | --- | --- |
| H | C=C(C)CC(C)=O | [CH2]C(=O)CC(=C)C + [H] | 402.1 |
| ethyl | C=C(C)CC(=O)CCC | C=C(C)CC(=O)[CH]CC + [H] | 384.0 |
| 4-cyanophenyl | C=C(C)CC(=O)Cc1ccc(C#N)cc1 | C=C(C)CC(=O)[CH]c1ccc(C#N)cc1 + [H] | 352.3 |
| trifluoromethoxy | C=C(C)CC(=O)COC(F)(F)F | C=C(C)CC(=O)[CH]OC(F)(F)F + [H] | 375.7 |
| hydroxy | C=C(C)CC(=O)CO | C=C(C)CC(=O)[CH]O + [H] | 337.4 |
| 2-hydroxyethyl | C=C(C)CC(=O)CCCO | C=C(C)CC(=O)[CH]CCO + [H] | 381.0 |
| 4-aminophenyl | C=C(C)CC(=O)Cc1ccc(N)cc1 | C=C(C)CC(=O)[CH]c1ccc(N)cc1 + [H] | 340.4 |